**Reaction thermochemistry (computed, gas phase, 298.15 K, from a machine-learned potential, ±2 kJ/mol)**

| reaction | heat of reaction (kJ/mol) |
| --- | --- |
| Cc1ccc(C(C)C)s1 + C = CC + CCc1ccc(C)s1 | 18.0 |
| COCCS(N)(=O)=O + C = CCOC + CS(N)(=O)=O | 14.3 |
| C=CCN1CCCO1 + O = OCCCN1CCCO1 | -48.2 |
| COCCF + C = CCOC + CF | 17.8 |
| C=CC(=O)CCN + ClCl = C=CC(=O)C(Cl)CN + Cl | -117.4 |
| CC(=S)C#N + C = CC#N + CC=S | -0.6 |
| CC(=O)C=NN + O = CC(O)(O)C=NN | -8.0 |
| C=CCCC(=N)[N+](=O)[O-] + Br = N=C(CCCCBr)[N+](=O)[O-] | -71.3 |
| NCCOC(=O)CN + O = NCC(=O)O + NCCO | 11.2 |
| COCCCCN(C)C + C = CCCCN(C)C + COC | 26.2 |
| COC1CCCC1Cl = COC1C=CCC1 + Cl | 62.8 |
| O=C(Cl)CC(F)F + O = O=C(O)CC(F)F + Cl | -44.9 |